# Enthalpies of homolysis of CC(=O)C(O)C(=O)OC[N+](=O)[O-] (computed, isolated molecules, 298.15 K, machine-learned potential, ±0.5 kcal/mol)

bond: radicals formed | enthalpy of homolysis (kcal/mol)
- C-C: methyl radical, [CH3] + O=[C]C(O)C(=O)OC[N+](=O)[O-] | 89.4
- C-C: acetyl radical, C[C]=O + O=C([CH]O)OC[N+](=O)[O-] | 67.7
- C-O: CC(=O)[CH]C(=O)OC[N+](=O)[O-] + hydroxyl radical, [OH] | 88.6
- C-C: CC(=O)[CH]O + O=[C]OC[N+](=O)[O-] | 75.7
- C-O: CC(=O)C(O)[C]=O + [O]C[N+](=O)[O-] | 98.6
- C-O: CC(=O)C(O)C([O])=O + [CH2][N+](=O)[O-] | 89.0
- C-H: [CH2]C(=O)C(O)C(=O)OC[N+](=O)[O-] + hydrogen atom, [H] | 96.4
- C-H: CC(=O)[C](O)C(=O)OC[N+](=O)[O-] + hydrogen atom, [H] | 78.5
- O-H: CC(=O)C([O])C(=O)OC[N+](=O)[O-] + hydrogen atom, [H] | 109.1
- C-H: CC(=O)C(O)C(=O)O[CH][N+](=O)[O-] + hydrogen atom, [H] | 99.8
- C-N: [CH2]OC(=O)C(O)C(C)=O + O=[N+][O-] | 59.6